Electron affinities of radicals (computed, gas phase, 298.15 K, ±0.5 kcal/mol)

radical: anion | electron affinity (kcal/mol)
- C=CCC(CCl)=N[O]: C=CCC(CCl)=N[O-] | 48.9
- C=C[C](O)C(=O)OCO: C=C[C-](O)C(=O)OCO | 40.3
- C=CC([O])C(=O)OCO: C=CC([O-])C(=O)OCO | 62.6